Calculated effects of one substituent (isolated molecules, 298.15 K, from a machine-learned potential, ±0.6 kcal/mol):

Addition of bromine to the C=C bond with BrBr

| substituent | molecule | product | reaction enthalpy (kcal/mol) |
| --- | --- | --- | --- |
| nitro | N#CCC1C=C1[N+](=O)[O-] | N#CCC1C(Br)C1(Br)[N+](=O)[O-] | -49.2 |
| difluoromethyl | N#CCC1C=C1C(F)F | N#CCC1C(Br)C1(Br)C(F)F | -47.4 |
| H | N#CCC1C=C1 | N#CCC1C(Br)C1Br | -46.7 |
| propargyl | C#CCC1=CC1CC#N | C#CCC1(Br)C(Br)C1CC#N | -45.8 |
| methyl | CC1=CC1CC#N | CC1(Br)C(Br)C1CC#N | -45.3 |
| 2-hydroxyethyl | N#CCC1C=C1CCO | N#CCC1C(Br)C1(Br)CCO | -44.2 |
| cyclopropyl | N#CCC1C=C1C1CC1 | N#CCC1C(Br)C1(Br)C1CC1 | -42.5 |
| dihydroxyboryl | N#CCC1C=C1B(O)O | N#CCC1C(Br)C1(Br)B(O)O | -42.2 |
| phenyl | N#CCC1C=C1c1ccccc1 | N#CCC1C(Br)C1(Br)c1ccccc1 | -41.5 |
| 4-methoxyphenyl | COc1ccc(C2=CC2CC#N)cc1 | COc1ccc(C2(Br)C(Br)C2CC#N)cc1 | -41.2 |

Bond dissociation enthalpy

| substituent | molecule | product | bond dissociation enthalpy (kcal/mol) |
| --- | --- | --- | --- |
| H | NCC(=O)NCc1ccccc1 | [NH]C(=O)CN + [CH2]c1ccccc1 | 85.2 |
| bromo | NC(Br)C(=O)NCc1ccccc1 | [NH]C(=O)C(N)Br + [CH2]c1ccccc1 | 85.3 |
| methylthio | CSC(N)C(=O)NCc1ccccc1 | CSC(N)C([NH])=O + [CH2]c1ccccc1 | 85.3 |
| phenyl | NC(C(=O)NCc1ccccc1)c1ccccc1 | [NH]C(=O)C(N)c1ccccc1 + [CH2]c1ccccc1 | 85.5 |
| chloro | NC(Cl)C(=O)NCc1ccccc1 | [NH]C(=O)C(N)Cl + [CH2]c1ccccc1 | 85.5 |
| methyl | CC(N)C(=O)NCc1ccccc1 | CC(N)C([NH])=O + [CH2]c1ccccc1 | 85.9 |
| methoxy | COC(N)C(=O)NCc1ccccc1 | COC(N)C([NH])=O + [CH2]c1ccccc1 | 86.7 |
| aminomethyl | NCC(N)C(=O)NCc1ccccc1 | [NH]C(=O)C(N)CN + [CH2]c1ccccc1 | 86.7 |
| dimethylamino | CN(C)C(N)C(=O)NCc1ccccc1 | CN(C)C(N)C([NH])=O + [CH2]c1ccccc1 | 87.4 |
| hydroxy | NC(O)C(=O)NCc1ccccc1 | [NH]C(=O)C(N)O + [CH2]c1ccccc1 | 88.0 |
| formyl | NC(C=O)C(=O)NCc1ccccc1 | [NH]C(=O)C(N)C=O + [CH2]c1ccccc1 | 89.1 |
| 2-hydroxyethyl | NC(CCO)C(=O)NCc1ccccc1 | [NH]C(=O)C(N)CCO + [CH2]c1ccccc1 | 89.7 |

Hydrolysis of the C(=O)-N bond with O

| substituent | molecule | product | reaction enthalpy (kcal/mol) |
| --- | --- | --- | --- |
| H | C=CCNC(=O)c1ccccc1 | C=CCN + O=C(O)c1ccccc1 | 5.1 |
| methyl | C=CCNC(=O)c1cccc(C)c1 | C=CCN + Cc1cccc(C(=O)O)c1 | 5.1 |
| methoxy | C=CCNC(=O)c1cccc(OC)c1 | C=CCN + COc1cccc(C(=O)O)c1 | 5.2 |
| methylthio | C=CCNC(=O)c1cccc(SC)c1 | C=CCN + CSc1cccc(C(=O)O)c1 | 5.2 |
| phenyl | C=CCNC(=O)c1cccc(-c2ccccc2)c1 | C=CCN + O=C(O)c1cccc(-c2ccccc2)c1 | 5.2 |
| acetoxy | C=CCNC(=O)c1cccc(OC(C)=O)c1 | C=CCN + CC(=O)Oc1cccc(C(=O)O)c1 | 5.3 |
| fluoro | C=CCNC(=O)c1cccc(F)c1 | C=CCN + O=C(O)c1cccc(F)c1 | 5.4 |
| bromo | C=CCNC(=O)c1cccc(Br)c1 | C=CCN + O=C(O)c1cccc(Br)c1 | 5.5 |
| acetyl | C=CCNC(=O)c1cccc(C(C)=O)c1 | C=CCN + CC(=O)c1cccc(C(=O)O)c1 | 5.5 |
| methoxycarbonyl | C=CCNC(=O)c1cccc(C(=O)OC)c1 | C=CCN + COC(=O)c1cccc(C(=O)O)c1 | 5.7 |
| formyl | C=CCNC(=O)c1cccc(C=O)c1 | C=CCN + O=Cc1cccc(C(=O)O)c1 | 5.7 |
| nitro | C=CCNC(=O)c1cccc([N+](=O)[O-])c1 | C=CCN + O=C(O)c1cccc([N+](=O)[O-])c1 | 6.0 |